**Calculated bonds broken and formed (isolated molecules, 298.15 K, bond dissociation enthalpies in kJ/mol, ±2 kJ/mol)**

COC(CN)CC(=O)O + Cl (hydrogen chloride) → COC(CN)C(Cl)C(=O)O + [H][H] (hydrogen): ΔH 88.6 kJ/mol
  broken: C-H in COC(CN)CC(=O)O 402.3, Cl-H in Cl (hydrogen chloride) 431.1
  formed: C-Cl in COC(CN)C(Cl)C(=O)O 309.4, H-H in [H][H] (hydrogen) 435.4

NCC(Br)CF + F (hydrogen fluoride) → NF + CC(Br)CF: ΔH 214.3 kJ/mol
  broken: N-C in NCC(Br)CF 355.8, F-H in F (hydrogen fluoride) 570.3
  formed: N-F in NF 291.8, C-H in CC(Br)CF 420.0